Tautomers, calculated (gas phase, 298.15 K, ±0.3 to 0.7 kcal/mol)

| tautomer A | tautomer B | ΔH (A to B) (kcal/mol) | ΔG (A to B) (kcal/mol) |
| --- | --- | --- | --- |
| OC(O)=CCC(F)F | O=C(O)CCC(F)F | -24.8 | -24.4 |
| CC(O)C=[N+]([O-])O | CC(O)C[N+](=O)[O-] | -12.9 | -13.0 |
| CC(O)=NC1CCC(c2ccc(N)cc2)C1 | CC(=O)NC1CCC(c2ccc(N)cc2)C1 | -12.6 | -12.4 |
| C=C(O)NC1CCC(c2ccc(N)cc2)C1 | CC(=O)NC1CCC(c2ccc(N)cc2)C1 | -24.2 | -24.6 |
| OC=CNC(O)=NCCc1ccccc1 | O=CCNC(=O)NCCc1ccccc1 | -25.8 | -25.4 |
| O=CCNC(O)=NCCc1ccccc1 | O=CCNC(=O)NCCc1ccccc1 | -15.2 | -15.9 |
| O=CCN=C(O)NCCc1ccccc1 | O=CCNC(=O)NCCc1ccccc1 | -15.8 | -16.4 |
| OC=CN=C(O)NCCc1ccccc1 | O=CCNC(=O)NCCc1ccccc1 | -18.6 | -18.8 |
| OC1=NC(c2ccco2)C1=C1C=CNC=C1 | O=C1NC(c2ccco2)C1c1ccncc1 | -30.5 | -30.0 |
| OC1=C(c2ccncc2)C(c2ccco2)N1 | O=C1NC(c2ccco2)C1c1ccncc1 | -25.3 | -25.1 |
| OC1=NC(c2ccco2)C1c1ccncc1 | O=C1NC(c2ccco2)C1c1ccncc1 | -15.3 | -15.4 |
| O=C1NC(c2ccco2)C1=C1C=CNC=C1 | O=C1NC(c2ccco2)C1c1ccncc1 | -14.7 | -14.3 |
| C#CCOC(O)C(=N)c1ccccc1 | C#CCOC(=O)C(N)c1ccccc1 | -15.2 | -15.7 |
| C#CCOC(O)=C(N)c1ccccc1 | C#CCOC(=O)C(N)c1ccccc1 | -19.1 | -19.6 |